Computed isomers (gas phase, 298.15 K)

C10H19NO2S (±1 kJ/mol):

isomer: enthalpy above the lowest of these (kJ/mol)
- CS(=O)(=O)[C@@H]1CCCN[C@H]2CCC[C@H]21: 0.0
- CS(=O)(=O)[C@@H]1CCCN[C@@H]2CCC[C@@H]12: 5.3
- CS(=O)(=O)[C@@H]1CCCN[C@@H]2CCC[C@H]12: 7.3
- CS(=O)(=O)[C@@H]1CCCN[C@H]2CCC[C@@H]21: 14.0

C10H9F3OS (±3 kJ/mol):

- CSCC(=O)c1cccc(C(F)(F)F)c1: 0.0
- O=C[C@@H](S)Cc1ccc(C(F)(F)F)cc1: 13.3
- O=C(CC(F)F)SCc1ccc(F)cc1: 19.3
- CC(=S)OCc1ccc(C(F)(F)F)cc1: 25.9
- O[C@@H](S)/C=C/c1ccc(C(F)(F)F)cc1: 43.9
- C=C(CO/C=C/C(F)(F)F)c1cccs1: 150.2

C4H6Br2F2 (±1.5 kJ/mol):

- FC(F)[C@@H](Br)CCBr: 0.0
- FC(F)CCC(Br)Br: 8.1